# Calculated geometry (gas phase, Å, at the energy minimum)

37
C14H16ClNO4S
Cl 2.2883 2.6323 0.7131
H -2.1650 4.9487 1.4312
H 2.3004 0.3420 -0.8591
O -0.0906 -1.1047 2.2477
H -0.5172 0.3037 0.2548
H 1.2236 0.9361 1.9122
H -0.0846 -1.3807 -1.6659
C 1.9081 -1.1710 0.5231
C -1.9616 -3.6636 -0.7957
C -0.7953 -4.2773 -1.1232
H -2.9247 -3.8508 -1.2350
H 0.1858 3.1341 2.5045
C 0.3835 0.8273 -0.0824
N -1.5739 3.6722 -1.4609
O 1.5108 -3.0051 2.2901
C -0.9346 3.2422 0.6711
H 0.8822 -0.3054 -2.6690
S 0.7505 -2.0421 1.5585
H 2.5256 -1.9544 0.0831
C -1.7696 4.3071 0.6634
H 0.8864 2.1798 -1.6909
C -0.3113 -2.8743 0.4552
C -0.0138 1.7718 -1.2258
O 0.2282 -3.8114 -0.3641
H -0.5384 -5.0394 -1.8351
H -0.9290 1.7963 2.2451
O -2.1659 4.5857 -0.5902
H 2.5245 -0.6552 1.2633
C -1.6449 -2.7351 0.2420
C 0.9138 -0.9661 -1.8057
H 1.5891 -1.7868 -2.0455
C -0.8493 2.8915 -0.7027
C 0.8639 1.6111 1.1449
C 1.4032 -0.2128 -0.5667
C -0.2357 2.4781 1.7450
H -0.5655 1.2346 -1.9941
H -2.2970 -2.0584 0.7639

Structure: C[C@H](CS(=O)(=O)c1ccco1)[C@@H]1Cc2nocc2C[C@@H]1Cl

42
C16H19FN2O3Si
O -2.2189 0.7591 4.4450
C -3.0123 2.5116 0.4255
O 3.0341 -2.9054 0.1027
C -3.3362 3.7414 -0.1316
C 2.3963 -1.9174 0.7971
H 2.9211 -1.0475 -1.8019
H -2.5608 1.5073 4.9396
H 0.7890 -3.3296 -2.0590
H 1.0294 -0.9184 -4.2084
C -0.7268 2.8660 -0.1454
Si 0.4905 -0.9084 -1.8063
C 2.2081 -0.4359 -1.2403
H -2.5875 5.4911 -1.1271
H 3.2246 -4.9557 0.3211
H -4.3610 4.0820 -0.1233
H -1.3532 -0.6050 2.7158
C 2.0163 -3.8580 1.8448
H -0.7015 -0.6847 -3.9586
C 2.5256 -0.5388 0.2593
H 0.1467 -2.9491 -0.4605
H 1.1721 -1.9000 2.5866
N -2.0708 1.2840 3.1619
H 0.4169 0.6572 -3.7054
C -2.3408 4.5320 -0.6954
H -3.7797 1.8956 0.8716
C 1.7591 -2.4484 1.8710
C -1.0208 4.0971 -0.7000
C 0.0856 -2.6942 -1.5180
O -0.6348 0.0832 -1.0298
H 2.3728 0.5969 -1.5608
C -1.5918 0.3979 2.3747
C -1.6975 2.0466 0.4155
C 0.2870 -0.4185 -3.5843
H 1.6707 -4.6030 2.5391
H 3.5429 -0.1801 0.4358
C 2.7883 -4.0752 0.7544
N -0.8056 -0.2368 0.3060
H -0.2237 4.6923 -1.1197
H 1.8586 0.1036 0.8333
C -1.3450 0.7248 0.9758
F 0.5538 2.4627 -0.1293
H -0.9208 -2.9221 -1.8716

Structure: C[Si](C)(CCc1ccco1)O/N=C(/C=N/O)c1ccccc1F

42
C16H19FN2O3Si
H 0.5638 -2.7703 -2.6436
C -1.1843 2.2234 2.5493
C -3.2538 3.0023 1.6518
C -1.2742 1.0312 1.8410
F -0.1040 2.4502 3.3105
N -0.5122 -0.3235 4.2283
H -2.3192 0.9781 -3.6875
H 3.2989 -3.6765 -1.1904
C 2.6566 -0.4989 -1.4683
C -3.3697 1.8260 0.9189
C 1.9631 0.8580 -1.6690
C 2.8521 -3.2855 -0.2751
C 0.1887 -0.5892 3.1919
O 0.8472 0.1724 -3.7136
H -2.0248 4.1166 3.0427
H -0.2660 -3.2720 -1.1665
H -4.0179 3.7631 1.5845
C -0.3843 0.2023 -4.2925
H -0.4758 -1.6282 -1.7937
C -0.5473 1.1914 -2.3040
Si 1.6980 -1.8818 -0.6535
H 3.6607 -2.9619 0.3806
H -4.2254 1.6655 0.2796
H 1.6786 1.2844 -0.7084
C 0.2399 -2.4384 -1.6556
H -0.5857 -0.6861 6.0453
O 0.0130 -0.9588 5.3460
C -1.2766 0.8153 -3.4792
H 3.5667 -0.3456 -0.8806
H 2.6647 1.5533 -2.1370
C -0.2247 -0.0096 1.9170
H -0.9235 1.6817 -1.4230
H 1.0547 -1.2368 3.2328
H 2.3246 -4.1034 0.2160
H 2.9889 -0.8772 -2.4407
N 0.2474 -0.3850 0.7791
H -0.4572 -0.2439 -5.2668
C -2.3850 0.8512 1.0154
C 0.7315 0.7808 -2.4955
O 1.1852 -1.4142 0.8885
C -2.1512 3.2084 2.4726
H -2.4617 -0.0686 0.4528

Structure: C[Si](C)(CCc1ccco1)O/N=C(\C=N\O)c1ccccc1F

27
C10H16O
H 1.1539 -3.2692 1.0069
H -1.8392 -3.6624 0.2667
C 0.1247 -0.8466 0.2378
C -1.5196 -2.6704 0.5860
H 0.7407 1.5841 1.0112
H 0.5458 -4.2062 -0.3572
O -0.3110 2.6003 -0.4426
C 0.8510 -3.2090 -0.0401
H 0.4153 -0.7547 1.2836
C -1.8331 1.9667 1.3348
H -2.0451 3.5224 -0.0753
H -1.2860 -2.7212 1.6511
H 2.7351 1.2285 -0.4809
H -2.3516 -1.9798 0.4559
C -0.2956 -2.2143 -0.2057
C 1.9384 1.9246 -0.7144
C -1.4436 2.7038 0.2937
C 2.1573 2.9558 -1.5255
H -0.5623 -2.1585 -1.2640
H 1.3696 3.6527 -1.7680
H -0.1312 0.1770 -1.5826
C 0.6206 1.5885 -0.0781
H -2.7669 2.2191 1.8106
H -1.2764 1.1273 1.7157
H 3.1344 3.1174 -1.9562
C 0.1556 0.2355 -0.5373
H 1.7192 -2.9114 -0.6263

Structure: C=CO[C@H](C=C)/C=C/C(C)C

27
C7H11N3O5S
H 1.4897 2.2193 0.2253
H -4.5029 0.8801 -1.7136
N 0.4912 -2.1895 -0.0369
H 0.3406 1.3038 2.2364
H -5.3691 -0.6239 -2.1374
S 2.8580 0.4998 1.0491
H -0.7384 1.3388 0.8169
O 2.9593 0.9924 2.3898
N -0.0045 -2.8418 -1.1058
N -1.1548 -2.3103 -1.3841
H 5.0554 0.8530 0.4445
O -2.7556 0.5152 0.1775
C 4.1170 1.2606 0.0754
C 1.3503 1.1443 0.3419
H -5.2137 -0.1151 -0.4321
H 1.4231 -2.3560 0.3163
C -0.3454 -1.2247 0.3770
H 1.2221 0.6886 -0.6406
O -0.0588 -0.5045 1.4687
H 3.9765 0.9931 -0.9684
C 0.1572 0.8944 1.2477
O 2.9240 -0.9157 0.7999
C -4.7347 -0.1365 -1.4072
C -1.4120 -1.3020 -0.4979
C -2.6197 -0.4739 -0.5101
O -3.5408 -0.9256 -1.3570
H 4.0864 2.3359 0.2246

Structure: COC(=O)c1nn[nH]c1OCCS(C)(=O)=O

26
C11H11NO3
C 2.2406 1.0344 -1.5015
H -0.9629 -1.5308 -0.5995
H -1.8797 -2.7728 0.2510
C 2.6831 0.3712 -0.3673
H 2.0977 -0.4025 1.5376
H 3.7189 0.0812 -0.2879
C -1.6534 -1.7073 0.2260
H -0.1133 -1.9548 1.6824
C -0.9912 -1.3208 1.5530
H -4.8026 0.2350 -0.2365
C 0.9237 1.4364 -1.6560
C -3.9018 -0.3123 -0.1063
H -1.0114 1.4560 -0.7410
C 1.7677 0.1058 0.6411
C -2.8871 -0.9541 0.0084
H 0.6245 1.9528 -2.5542
H -1.4458 0.7744 1.5055
H -2.6832 -1.1887 2.4831
O -1.8375 -1.6198 2.6444
N 3.2006 1.3239 -2.5732
H -0.1255 0.3264 2.5829
C -0.5572 0.1473 1.5982
C 0.0231 1.1568 -0.6367
O 2.7922 1.9353 -3.5495
C 0.4304 0.4916 0.5208
O 4.3500 0.9354 -2.4246

Structure: C#CC[C@H](O)Cc1ccc([N+](=O)[O-])cc1